Isomers (computed, isolated molecules, 298.15 K)

**C11H22S (±0.2 kcal/mol)**

isomer                         ΔH relative to the lowest isomer listed (kcal/mol)
CS[C@H]1CC[C@H](C(C)(C)C)CC1   0.0
CS[C@H]1CC[C@@H](C(C)(C)C)CC1  4.9

**C14H18BrN5O2S (±0.3 kcal/mol)**

isomer                                              ΔH relative to the lowest isomer listed (kcal/mol)
O/N=C/c1cc(OC[C@@]23NCC[C@@]24CNCS[C@@H]4N3)ncc1Br  0.0
O/N=C\c1cc(OC[C@@]23NCC[C@@]24CNCS[C@@H]4N3)ncc1Br  2.0
O/N=C/c1cc(OC[C@@]23NCC[C@]24CNCS[C@@H]4N3)ncc1Br   23.8

**C8H14N2O (±0.5 kcal/mol)**

isomer               ΔH relative to the lowest isomer listed (kcal/mol)
CC(C)(C)CNC(=O)CC#N  0.0
CC(C)(C)CC(=O)NCC#N  4.5
CC(C)CN(C)C(=O)CC#N  11.0
CC(C)CC(=O)N(C)CC#N  12.7
CCC/N=C(\CCC#N)OC    28.4
CO/C(CC(C)C)=N/CC#N  28.8
CC(=O)NC/C=N/CC1CC1  32.4
NC/C=N/C(=O)CC1CCC1  39.3
CC#CCN(C)C(=O)CCN    46.9
C#CCCC(=O)N(C)CCN    49.2
C#CCCNC(=O)CN(C)C    51.4
C#CCC(=O)N(C)CN(C)C  60.3

**C12H24N4OS (±0.3 kcal/mol)**

isomer                                         ΔH relative to the lowest isomer listed (kcal/mol)
CN([C@@H]1CCN(CN)[C@@H]2CCS[C@@H]21)C1(NO)CC1  0.0
CN([C@@H]1CCN(CN)[C@@H]2CCS[C@H]21)C1(NO)CC1   1.1
CN([C@@H]1CCN(CN)[C@H]2CCS[C@@H]12)C1(NO)CC1   2.3
CN([C@@H]1CCN(CN)[C@H]2CCS[C@H]12)C1(NO)CC1    7.9

**C8H10O4 (±0.2 kcal/mol)**

isomer                                 ΔH relative to the lowest isomer listed (kcal/mol)
CC(=O)[C@@H]1COC(=O)[C@H]1[C@@H]1CO1   0.0
CC(=O)[C@@H]1COC(=O)[C@H]1[C@H]1CO1    0.6
CC(=O)[C@@H]1COC(=O)[C@@H]1[C@H]1CO1   1.4
CC(=O)[C@@H]1COC(=O)[C@@H]1[C@@H]1CO1  2.5

**C7H13F2NO2 (±0.2 kcal/mol)**

isomer                          ΔH relative to the lowest isomer listed (kcal/mol)
N[C@@H]1CCCC(O)(O)[C@@H]1C(F)F  0.0
N[C@@H]1CCCC(O)(O)[C@H]1C(F)F   0.8